**Heats of reaction (computed, isolated molecules, 298.15 K, machine-learned potential, ±0.019 eV)**

reaction: heat of reaction (eV)
[SiH3]OCCCl ⇌ C=CO[SiH3] + Cl: 0.476
[SiH3]OCCCl + ClCl ⇌ [SiH3]OC(Cl)CCl + Cl: -1.400